**Heats of reaction, computed (isolated molecules, 298.15 K, ±0.8 kcal/mol)**

reaction	ΔH (kcal/mol)
C#Cc1cc(C)cc(C(C)(C)CCl)c1 + Cl (hydrogen chloride) -> C#Cc1cc(C)cc(C(C)(C)C)c1 + ClCl (chlorine)	28.5
C#Cc1cc(C)cc(C(C)(C)C)c1Cl + Cl (hydrogen chloride) -> C#Cc1cc(C)cc(C(C)(C)C)c1 + ClCl (chlorine)	24.3
C#Cc1cc(CCl)cc(C(C)(C)C)c1 + Cl (hydrogen chloride) -> C#Cc1cc(C)cc(C(C)(C)C)c1 + ClCl (chlorine)	27.1
C#Cc1cc(C)cc(C(C)C)c1 + CC (ethane) -> C#Cc1cc(C)cc(C(C)(C)C)c1 + C (methane)	-3.8
O=C(CCl)Oc1cnc(Cc2ccccc2)cn1 + Cl (hydrogen chloride) -> CC(=O)Oc1cnc(Cc2ccccc2)cn1 + ClCl (chlorine)	22.1
CC(=O)Oc1cnc(Cc2ccccc2)c(Cl)n1 + Cl (hydrogen chloride) -> CC(=O)Oc1cnc(Cc2ccccc2)cn1 + ClCl (chlorine)	30.1
CC(=O)Oc1ncc(Cc2ccccc2)nc1[N+](=O)[O-] + O (water) -> CC(=O)Oc1cnc(Cc2ccccc2)cn1 + O[N+](=O)[O-] (nitric acid)	24.7
CC(=O)Oc1cnc(Cc2cccc([N+](=O)[O-])c2)cn1 + O (water) -> CC(=O)Oc1cnc(Cc2ccccc2)cn1 + O[N+](=O)[O-] (nitric acid)	30.8
CC(=O)OCC(C)CF + CN (methylamine) -> CC(=O)OCC(CN)CF + C (methane)	-4.0
CC(=O)OCCCN + CCF -> CC(=O)OCC(CN)CF + C (methane)	-3.2
CC(=O)O (acetic acid) + NCC(CO)CF -> CC(=O)OCC(CN)CF + O (water)	-2.3
CC(=O)OCC(CN)C(F)Cl + Cl (hydrogen chloride) -> CC(=O)OCC(CN)CF + ClCl (chlorine)	32.6